Effects of one substituent (calculated, gas phase, 298.15 K, from a machine-learned potential, ±2 kJ/mol)

**Bond dissociation enthalpy**

substituent	molecule	product	bond dissociation enthalpy (kJ/mol)
phenyl	CC(C)(C)CC(O)Cc1ccccc1	CC(C)(C)C[CH]O + [CH2]c1ccccc1	313
carboxy	CC(C)(C)CC(O)CC(=O)O	CC(C)(C)C[CH]O + [CH2]C(=O)O	352
methyl	CCC(O)CC(C)(C)C	[CH2]C + CC(C)(C)C[CH]O	353
acetoxy	CC(=O)OCC(O)CC(C)(C)C	[CH2]OC(C)=O + CC(C)(C)C[CH]O	360
trifluoromethyl	CC(C)(C)CC(O)CC(F)(F)F	CC(C)(C)C[CH]O + [CH2]C(F)(F)F	368

substituent	molecule	product	bond dissociation enthalpy (kJ/mol)
formyl	O=CCCCCC=O	[CH2]C=O + [CH2]CCC=O	346
acetyl	CC(=O)CCCCC=O	[CH2]C(C)=O + [CH2]CCC=O	352
aminomethyl	NCCCCCC=O	[CH2]CN + [CH2]CCC=O	372
H	CCCCC=O	[CH3] + [CH2]CCC=O	374
bromo	O=CCCCCBr	[CH2]CCC=O + [CH2]Br	377

**Proton affinity**

substituent	molecule	product	proton affinity (kJ/mol)
trifluoromethyl	CC(=O)OC(CC1CC1)C(F)(F)F	CC(=[OH+])OC(CC1CC1)C(F)(F)F	807
mercapto	CC(=O)OC(S)CC1CC1	CC(=[OH+])OC(S)CC1CC1	833
chloromethyl	CC(=O)OC(CCl)CC1CC1	CC(=[OH+])OC(CCl)CC1CC1	840
H	CC(=O)OCCC1CC1	CC(=[OH+])OCCC1CC1	844
carboxymethyl	CC(=O)OC(CC(=O)O)CC1CC1	CC(=[OH+])OC(CC(=O)O)CC1CC1	860